# Calculated conformers (isolated molecules, atoms numbered as in the SMILES, hydrogens last, machine-learned potential, ±0.4 kJ/mol)

## O=CCC(=O)/N=C\B(O)O

conformer  shape                                                                                                                     relative energy (kJ/mol)
1          O1-C2-C3-C4 142°; C2-C3-C4-O5 56°; C3-C4-N6-C7 -123°; N6-C7-B8-O9 -30°; C7-B8-O9-H15 -1°; hydrogen bond O9-H···O5 1.92 Å  0.0
2          O1-C2-C3-C4 -146°; C2-C3-C4-O5 -41°; C3-C4-N6-C7 112°; N6-C7-B8-O9 142°; C7-B8-O9-H15 -4°                                 12.5
3          O1-C2-C3-C4 143°; C2-C3-C4-O5 50°; C3-C4-N6-C7 101°; N6-C7-B8-O9 161°; C7-B8-O9-H15 180°                                  16.0
4          O1-C2-C3-C4 127°; C2-C3-C4-O5 -115°; C3-C4-N6-C7 122°; N6-C7-B8-O9 -44°; C7-B8-O9-H15 176°                                22.6

## O=CCC(=O)/N=C/Br

conformer  shape                                                  relative energy (kJ/mol)
1          O1-C2-C3-C4 -2°; C2-C3-C4-O5 106°; C3-C4-N6-C7 112°    0.0
2          O1-C2-C3-C4 -131°; C2-C3-C4-O5 -7°; C3-C4-N6-C7 -133°  5.7
3          O1-C2-C3-C4 138°; C2-C3-C4-O5 121°; C3-C4-N6-C7 -132°  9.5

## O=CCC(=O)/N=C\Br

conformer  shape                                                relative energy (kJ/mol)
1          O1-C2-C3-C4 134°; C2-C3-C4-O5 1°; C3-C4-N6-C7 95°    0.0
2          O1-C2-C3-C4 134°; C2-C3-C4-O5 -1°; C3-C4-N6-C7 -94°  0.4
3          O1-C2-C3-C4 148°; C2-C3-C4-O5 33°; C3-C4-N6-C7 -95°  0.9
4          O1-C2-C3-C4 -1°; C2-C3-C4-O5 124°; C3-C4-N6-C7 122°  3.6

## O=CCC(=O)/N=C/[C@@H]1CO1

conformer  shape                                                                     relative energy (kJ/mol)
1          O1-C2-C3-C4 -2°; C2-C3-C4-O5 104°; C3-C4-N6-C7 117°; N6-C7-C8-C9 -145°    0.0
2          O1-C2-C3-C4 136°; C2-C3-C4-O5 14°; C3-C4-N6-C7 133°; N6-C7-C8-C9 -146°    2.4
3          O1-C2-C3-C4 123°; C2-C3-C4-O5 -114°; C3-C4-N6-C7 140°; N6-C7-C8-C9 -147°  3.8
4          O1-C2-C3-C4 -126°; C2-C3-C4-O5 133°; C3-C4-N6-C7 140°; N6-C7-C8-C9 -146°  5.0

## O=CCC(=O)/N=C\[C@@H]1CO1

conformer  shape                                                                   relative energy (kJ/mol)
1          O1-C2-C3-C4 151°; C2-C3-C4-O5 53°; C3-C4-N6-C7 100°; N6-C7-C8-C9 53°    0.0
2          O1-C2-C3-C4 -141°; C2-C3-C4-O5 -52°; C3-C4-N6-C7 102°; N6-C7-C8-C9 53°  2.9
3          O1-C2-C3-C4 -3°; C2-C3-C4-O5 112°; C3-C4-N6-C7 117°; N6-C7-C8-C9 -139°  3.0

## O=CCC(=O)/N=C/CO

conformer  shape                                                                                                                     relative energy (kJ/mol)
1          O1-C2-C3-C4 -2°; C2-C3-C4-O5 106°; C3-C4-N6-C7 118°; N6-C7-C8-O9 0°; C7-C8-O9-H16 -1°; hydrogen bond O9-H···N6 2.08 Å     0.0
2          O1-C2-C3-C4 140°; C2-C3-C4-O5 55°; C3-C4-N6-C7 -137°; N6-C7-C8-O9 0°; C7-C8-O9-H16 -1°; hydrogen bond O9-H···N6 2.09 Å    5.7
3          O1-C2-C3-C4 134°; C2-C3-C4-O5 -9°; C3-C4-N6-C7 -142°; N6-C7-C8-O9 1°; C7-C8-O9-H16 0°; hydrogen bond O9-H···N6 2.08 Å     5.8
4          O1-C2-C3-C4 -122°; C2-C3-C4-O5 130°; C3-C4-N6-C7 142°; N6-C7-C8-O9 -1°; C7-C8-O9-H16 -1°; hydrogen bond O9-H···N6 2.08 Å  6.9
5          O1-C2-C3-C4 -2°; C2-C3-C4-O5 112°; C3-C4-N6-C7 124°; N6-C7-C8-O9 134°; C7-C8-O9-H16 -63°                                  12.9